Computed isomers (gas phase, 298.15 K)

**C8H9N5O2 (±0.7 kcal/mol)**

| isomer | enthalpy above the lowest of these (kcal/mol) |
| --- | --- |
| COC#Cc1nc(C)nc(NC(N)=O)n1 | 12.3 |
| OC[C@H]1CNc2c1c(O)nc1n[nH]nc21 | 4.7 |
| N#C[C@H]1CC[C@@H](OC(=O)n2cncn2)N1 | 0.0 |
| COc1cnccc1OCn1cnnn1 | 51.0 |

**C17H19NO4 (±0.9 kcal/mol)**

| isomer | enthalpy above the lowest of these (kcal/mol) |
| --- | --- |
| COC(=O)c1ccc(Cc2cc(C)[nH]c2OCC(C)=O)cc1 | 3.8 |
| N#C[C@H]1CCCCC[C@]1(C(=O)O)/C(O)=C/c1ccc(O)cc1 | 0.0 |

**C15H23NO (±0.3 kcal/mol)**

| isomer | enthalpy above the lowest of these (kcal/mol) |
| --- | --- |
| COc1ccc(/C=C/N(C)CC(C)(C)C)cc1 | 0.0 |
| COc1ccc(/C=C\N(C)CC(C)(C)C)cc1 | 2.9 |